Calculated enthalpies of isomers (gas phase, 298.15 K)

**C8H18O2 (±0.02 eV)**

isomer                 enthalpy above the lowest of these (eV)
CCC(OC)(OC)C(C)C       0.478
COC[C@@H](O)CC(C)(C)C  0.212
CO[C@@H](CO)CC(C)(C)C  0.268
COC(C)(OC)C(C)(C)C     0.448
COCCOCC(C)(C)C         0.682
CC(C)C[C@@H](CO)CCO    0.000

**C12H17NOS (±0.03 eV)**

isomer                            enthalpy above the lowest of these (eV)
CN(CC1CCC1)C(=O)Cc1cccs1          0.017
c1cc2c(s1)OC[C@@H]1NCCC[C@H]1CC2  0.000

**C8H14N2O2 (±0.01 eV)**

isomer                  enthalpy above the lowest of these (eV)
CO/C(CC1CC1)=N/CC(N)=O  0.000
CO/C(CC1CC1)=N\CC(N)=O  0.155

**C6H10N4O3S2 (±0.03 eV)**

isomer                                enthalpy above the lowest of these (eV)
Cc1snnc1NC(=O)[C@@H](C)S(N)(=O)=O     0.774
CS(=O)(=O)[C@@H]1CC[C@H](Nc2nnns2)O1  2.103
C[C@@H](CC(=O)Nc1cnsn1)S(N)(=O)=O     0.000

**C12H12O4 (±0.011 eV)**

isomer                         enthalpy above the lowest of these (eV)
COC(=O)c1cccc(/C=C/CC(=O)O)c1  0.000
COC(=O)c1cccc(/C=C\CC(=O)O)c1  0.078

**C8H8O3S (±0.02 eV)**

isomer                  enthalpy above the lowest of these (eV)
O=C(CO)C(=O)Cc1cccs1    0.447
O=C(/C=C(\O)S)Cc1ccco1  0.458
O=C(/C=C(\O)c1cccs1)CO  0.000
O=C(/C=C(\O)c1ccco1)CS  0.443
O=C(CS)C(=O)Cc1ccco1    0.791

**C13H14O3 (±0.03 eV)**

isomer                                    enthalpy above the lowest of these (eV)
CC(=O)[C@@H]1C(=O)OC[C@H]1Cc1ccccc1       0.000
C=C[C@@H](OC(=O)Cc1ccccc1)[C@@H]1CO1      2.011
C=C[C@@H](C=O)OC(=O)Cc1ccc(C)cc1          1.046
Cc1ccc([C@@H]2C(=O)OC[C@H]2[C@H]2CO2)cc1  1.238
O=C1OC[C@@H](C2CC2)[C@@H]1Oc1ccccc1       1.499
C=C[C@@H](OC(=O)C[C@@H]1CO1)c1ccccc1      2.023

**C7H10O3 (±0.02 eV)**

isomer                            enthalpy above the lowest of these (eV)
C=COC(=O)[C@@H]1CCOC1             0.400
O=C(O)[C@@H]1OC[C@@H]2CC[C@@H]21  0.036
O=C(O)[C@@H]1C[C@H]2COC[C@H]21    0.000